Distorted molecules: calculated positions (Å) and forces (meV/Å, ±9); atoms in the order of the SMILES, hydrogens last

## Nc1ccc(-c2cccc(/C=C/CF)c2)cc1

Energy above the relaxed shape: 658 meV

31
positions, forces
N 4.018 3.129 -2.220 15 21 19
C 3.068 2.448 -1.459 -36 -30 -1
C 2.552 3.011 -0.291 48 38 -14
C 1.648 2.309 0.491 -40 20 45
C 1.223 1.026 0.138 -19 -32 19
C 0.248 0.290 0.969 17 20 -11
C 0.271 0.396 2.364 -8 -5 40
C -0.665 -0.276 3.138 4 14 15
C -1.632 -1.071 2.534 29 10 0
C -1.665 -1.209 1.144 20 -36 49
C -2.686 -2.071 0.540 50 38 -35
C -2.692 -2.537 -0.713 -54 655 351
C -3.795 -3.378 -1.246 -2796 6362 2164
F -3.355 -4.459 -1.624 3374 -8246 -2855
C -0.726 -0.513 0.378 -7 2 -25
C 1.750 0.468 -1.029 6 -22 -12
C 2.657 1.161 -1.815 10 26 10
H 3.989 4.130 -2.119 2 -8 -2
H 4.042 2.860 -3.189 6 -7 -24
H 2.859 4.007 0.002 -11 -15 -6
H 1.243 2.779 1.378 11 -10 -22
H 1.033 0.996 2.843 0 -2 -6
H -0.636 -0.187 4.215 -2 -3 -23
H -2.360 -1.595 3.139 0 -1 -7
H -3.503 -2.360 1.196 -6 22 -11
H -1.882 -2.313 -1.397 25 -13 -23
H -4.270 -2.917 -2.112 -323 672 80
H -4.546 -3.571 -0.481 -312 522 281
H -0.777 -0.563 -0.702 -1 1 13
H 1.465 -0.536 -1.315 0 17 1
H 3.064 0.700 -2.706 1 -5 -9

## C[S@](=O)[C@H]1C[C@H]1/C=C/C=O

Energy above the relaxed shape: 325 meV

20
positions, forces
C -1.246 -3.060 -0.405 85 -719 -574
S 0.097 -1.926 -0.068 -851 837 1057
O -0.014 -1.575 1.397 266 -430 -967
C -0.714 -0.567 -0.922 763 1068 300
C -1.635 0.342 -0.190 1212 -86 430
C -0.271 0.895 -0.660 -264 -767 691
C 0.796 1.241 0.334 -3750 -3975 610
C 1.645 2.177 0.172 3574 3422 -269
C 2.668 2.455 1.237 196 845 -1218
O 3.535 3.315 1.122 -868 -938 300
H -0.973 -3.996 0.076 -158 30 218
H -1.277 -3.278 -1.490 -59 320 445
H -2.200 -2.672 -0.036 317 -15 -36
H -0.924 -0.765 -1.943 -97 -355 -758
H -1.753 0.120 0.863 140 184 23
H -2.490 0.703 -0.694 -715 194 -407
H -0.309 1.522 -1.538 20 28 -34
H 0.771 0.592 1.241 202 695 -605
H 1.718 2.795 -0.739 -118 -312 565
H 2.579 1.815 2.122 103 -26 228